**Bonds broken and formed, computed (gas phase, 298.15 K, bond dissociation enthalpies in kJ/mol, from a machine-learned potential, ±2 kJ/mol)**

FC(F)C1COO1 + S → SC1COO1 + FCF
Broken: C-C in FC(F)C1COO1 380.4, S-H in S 380.5
Formed: C-S in SC1COO1 307.9, C-H in FCF 425.1
ΔH = 760.9 - 733.0 = 27.9 kJ/mol

N#CCC1COO1 + CCl → CCC#N + ClC1COO1
Broken: C-C in N#CCC1COO1 338.7, C-Cl in CCl 349.7
Formed: C-C in CCC#N 350.1, C-Cl in ClC1COO1 345.6
ΔH = 688.4 - 695.7 = -7.3 kJ/mol

c1cc(C2COO2)ccn1 + Cl → Clc1cnccc1C1COO1 + [H][H]
Broken: C-H in c1cc(C2COO2)ccn1 474.7, Cl-H in Cl 431.1
Formed: C-Cl in Clc1cnccc1C1COO1 406.5, H-H in [H][H] 435.4
ΔH = 905.8 - 841.9 = 63.9 kJ/mol

C#CC1COOC1 + ClCl → Cl + C#CC1(Cl)COOC1
Broken: H-C in C#CC1COOC1 367.9, Cl-Cl in ClCl 242.0
Formed: H-Cl in Cl 431.1, C-Cl in C#CC1(Cl)COOC1 288.1
ΔH = 609.9 - 719.2 = -109.3 kJ/mol